Calculated reaction enthalpies from bond strengths (isolated molecules, 298.15 K, bond dissociation enthalpies in kcal/mol, from a machine-learned potential, ±0.6 kcal/mol)

Cc1ccc(C(C=O)C[N+](=O)[O-])cc1 + O -> Cc1ccc(C(O)C=O)cc1 + C[N+](=O)[O-]
Broken: C-C in Cc1ccc(C(C=O)C[N+](=O)[O-])cc1 72.2, O-H in O 118.6
Formed: C-O in Cc1ccc(C(O)C=O)cc1 78.6, C-H in C[N+](=O)[O-] 101.0
ΔH = 190.8 - 179.6 = 11.2 kcal/mol

NC(=O)CS(=O)(=O)NC[N+](=O)[O-] + Cl -> NC(=O)C(Cl)S(=O)(=O)NC[N+](=O)[O-] + [H][H]
Broken: C-H in NC(=O)CS(=O)(=O)NC[N+](=O)[O-] 97.2, Cl-H in Cl 103.0
Formed: C-Cl in NC(=O)C(Cl)S(=O)(=O)NC[N+](=O)[O-] 74.7, H-H in [H][H] 104.1
ΔH = 200.2 - 178.8 = 21.4 kcal/mol